# Electron affinities of radicals (computed, gas phase, 298.15 K, ±0.03 eV)

radical	anion	electron affinity (eV)
COC(=O)c1coc([O])n1	COC(=O)c1coc([O-])n1	2.949
O=C([CH]c1ccccc1)C(O)C1CO1	O=C([CH-]c1ccccc1)C(O)C1CO1	2.489
O=C(Cc1ccccc1)[C](O)C1CO1	O=C(Cc1ccccc1)[C-](O)C1CO1	1.975
[O]C(C(=O)Cc1ccccc1)C1CO1	O=C(Cc1ccccc1)C([O-])C1CO1	2.804